**Conformers of C=C/C=C(/F)C(=O)C(=C)C, computed (gas phase, atoms numbered as in the SMILES, hydrogens last, from a machine-learned potential, ±0.4 kJ/mol)**

conformer,shape,relative energy (kJ/mol)
1,C1-C2-C3-C4 180°; C3-C4-C6-O7 30°; C4-C6-C8-C9 21°,0.0
2,C1-C2-C3-C4 180°; C3-C4-C6-O7 -24°; C4-C6-C8-C9 153°,6.4
3,C1-C2-C3-C4 42°; C3-C4-C6-O7 -119°; C4-C6-C8-C9 16°,19.3